## Computed electron affinities of radicals (gas phase, 298.15 K, ±2 kJ/mol)

| radical | anion | electron affinity (kJ/mol) |
| --- | --- | --- |
| CN(C)[C](N)C(=O)OC[N+](=O)[O-] | CN(C)[C-](N)C(=O)OC[N+](=O)[O-] | 138.0 |
| CN(C)C([NH])C(=O)OC[N+](=O)[O-] | CN(C)C([NH-])C(=O)OC[N+](=O)[O-] | 195.2 |